Enthalpies of homolysis, calculated (gas phase, 298.15 K, from a machine-learned potential, ±0.5 kcal/mol)

Cc1ccc(C(F)Cl)cc1

bond: radicals formed; enthalpy of homolysis (kcal/mol)
C-Cl: Cc1ccc([CH]F)cc1 + [Cl]; 72.8
C-H: Cc1ccc([C](F)Cl)cc1 + [H]; 88.8
C-H: [CH2]c1ccc(C(F)Cl)cc1 + [H]; 89.5
C-F: Cc1ccc([CH]Cl)cc1 + [F]; 99.3
C-C: Cc1cc[c]cc1 + F[CH]Cl; 103.4
C-C: [CH3] + FC(Cl)c1cc[c]cc1; 103.8
C-H: Cc1[c]cc(C(F)Cl)cc1 + [H]; 113.0
C-H: Cc1c[c]c(C(F)Cl)cc1 + [H]; 113.1

FC(Cl)C1CCC1

C-Cl: F[CH]C1CCC1 + [Cl]; 85.2
C-C: F[CH]Cl + [CH]1CCC1; 93.8
C-H: F[C](Cl)C1CCC1 + [H]; 97.6
C-H: FC(Cl)[C]1CCC1 + [H]; 98.8
C-H: FC(Cl)C1C[CH]C1 + [H]; 100.2
C-H: FC(Cl)C1[CH]CC1 + [H]; 100.7
C-F: [F] + Cl[CH]C1CCC1; 111.0

FC(Cl)Cl

C-Cl: F[CH]Cl + [Cl]; 80.5
C-H: F[C](Cl)Cl + [H]; 97.4
C-F: [F] + Cl[CH]Cl; 108.3

FC(Cl)Oc1ccccc1

C-O: F[CH]Cl + [O]c1ccccc1; 71.4
C-Cl: F[CH]Oc1ccccc1 + [Cl]; 83.7
C-H: F[C](Cl)Oc1ccccc1 + [H]; 97.8
C-O: [O]C(F)Cl + [c]1ccccc1; 102.0
C-H: FC(Cl)Oc1c[c]ccc1 + [H]; 112.6
C-H: FC(Cl)Oc1cc[c]cc1 + [H]; 112.8
C-H: FC(Cl)Oc1[c]cccc1 + [H]; 113.0
C-F: [F] + Cl[CH]Oc1ccccc1; 113.3